## Computed reaction energies (isolated molecules, 298.15 K, from a machine-learned potential, ±0.5 kcal/mol)

| reaction | ΔH (kcal/mol) | Gibbs energy of reaction (kcal/mol) |
| --- | --- | --- |
| CCN=[N+]=[N-] + chlorine, ClCl -> [N-]=[N+]=NCCCl + hydrogen chloride, Cl | -27.3 | -26.6 |
| CCN=[N+]=[N-] + methane, C -> ethane, CC + methyl azide, CN=[N+]=[N-] | 4.8 | 4.0 |
| CCN=[N+]=[N-] + acetylene, C#C -> CCn1ccnn1 | -66.0 | -53.5 |
| CCN=[N+]=[N-] + chlorine, ClCl -> CC(Cl)N=[N+]=[N-] + hydrogen chloride, Cl | -31.2 | -30.5 |
| CCN=[N+]=[N-] + hydrogen, [H][H] -> ethylamine, CCN + nitrogen, N#N | -75.6 | -77.2 |
| N#Cc1ccnc(S)c1 + methane, C -> hydrogen cyanide, C#N + Cc1ccnc(S)c1 | 5.3 | 4.2 |
| N#Cc1ccnc(S)c1 + chlorine, ClCl -> N#Cc1cc(S)ncc1Cl + hydrogen chloride, Cl | -26.1 | -25.6 |
| N#Cc1ccnc(S)c1 + nitric acid, O[N+](=O)[O-] -> N#Cc1ccnc(S)c1[N+](=O)[O-] + water, O | -18.6 | -17.1 |
| N#Cc1ccnc(S)c1 + nitric acid, O[N+](=O)[O-] -> N#Cc1cc(S)nc([N+](=O)[O-])c1 + water, O | -25.8 | -24.5 |
| N#Cc1ccnc(S)c1 + chlorine, ClCl -> N#Cc1ccnc(S)c1Cl + hydrogen chloride, Cl | -26.7 | -25.9 |
| N#Cc1ccnc(S)c1 + water, O -> NC(=O)c1ccnc(S)c1 | -18.9 | -7.6 |
| O=C(C=CO)CF + hydrogen bromide, Br -> O=C(CF)C(Br)CO | 0.4 | 10.7 |
| O=C(C=CO)CF + methylamine, CN -> CN=C(C=CO)CF + water, O | 0.2 | 1.7 |
| O=C(C=CO)CF + methanol, CO -> COC(O)(C=CO)CF | 0.3 | 13.1 |
| O=C(C=CO)CF + hydrogen cyanide, C#N -> N#CC(O)(C=CO)CF | -1.3 | 9.8 |
| O=C(C=CO)CF + water, O -> OC=CC(O)(O)CF | 4.7 | 15.8 |
| O=C(C=CO)CF + methane, C -> vinyl alcohol, C=CO + CC(=O)CF | 14.3 | 11.2 |
| O=C(C=CO)CF + hydrogen bromide, Br -> O=C(CF)CC(O)Br | -6.0 | 4.2 |
| O=C(C=CO)CF + hydrogen chloride, Cl -> O=C(CF)C(Cl)CO | 2.1 | 12.2 |